# Tautomeric equilibria (calculated, isolated molecules, 298.15 K, from a machine-learned potential, ±2 kJ/mol)

| tautomer A | tautomer B | ΔH (A to B) (kJ/mol) | ΔG (A to B) (kJ/mol) |
| --- | --- | --- | --- |
| CC(C)C1CC(O)CCC1=O | CC(C)C1=C(O)CCC(O)C1 | 37 | 36 |
| CC(C)C1CC(O)CCC1=O | CC(C)C1CC(O)CC=C1O | 42 | 41 |